## Computed electron affinities of radicals (isolated molecules, 298.15 K, from a machine-learned potential, ±0.5 kcal/mol)

| radical | anion | electron affinity (kcal/mol) |
| --- | --- | --- |
| [NH]CCCc1cccc(C=O)c1 | [NH-]CCCc1cccc(C=O)c1 | 29.2 |
| CC(C)[C](O)C(=O)OCS | CC(C)[C-](O)C(=O)OCS | 34.2 |
| [CH2]C(=O)NC1CCCC1S | [CH2-]C(=O)NC1CCCC1S | 43.4 |
| [O]C1CCN(C2CC2)C1 | [O-]C1CCN(C2CC2)C1 | 46.1 |
| [CH2]C(=O)Oc1cocc1N(C)C | [CH2-]C(=O)Oc1cocc1N(C)C | 50.0 |
| [O]Cc1ncccc1Br | [O-]Cc1ncccc1Br | 50.4 |
| Cc1cc([S])c(Br)s1 | Cc1cc([S-])c(Br)s1 | 56.3 |
| CC(C)C([O])C(=O)OCS | CC(C)C([O-])C(=O)OCS | 58.6 |
| CC(C)C(O)C(=O)OC[S] | CC(C)C(O)C(=O)OC[S-] | 61.9 |
| O=C(O)C1CCCC([S])N1 | O=C(O)C1CCCC([S-])N1 | 62.3 |
| [CH2]C(=O)CC(=O)C(=O)CCC(C)=O | [CH2-]C(=O)CC(=O)C(=O)CCC(C)=O | 62.4 |
| CC(=O)NC1CCCC1[S] | CC(=O)NC1CCCC1[S-] | 62.8 |
| CC(=O)[CH]CC(=O)C(=O)CC(C)=O | CC(=O)[CH-]CC(=O)C(=O)CC(C)=O | 65.0 |
| CC(=O)C[CH]C(=O)C(=O)CC(C)=O | CC(=O)C[CH-]C(=O)C(=O)CC(C)=O | 65.6 |
| [CH2]C(=O)CCC(=O)C(=O)CC(C)=O | [CH2-]C(=O)CCC(=O)C(=O)CC(C)=O | 66.8 |
| CC(=O)[N]C1CCCC1S | CC(=O)[N-]C1CCCC1S | 69.2 |
| CC(=O)[CH]C(=O)C(=O)CCC(C)=O | CC(=O)[CH-]C(=O)C(=O)CCC(C)=O | 76.7 |
| COC(=O)c1cccc(C(=O)[N]CF)c1 | COC(=O)c1cccc(C(=O)[N-]CF)c1 | 79.9 |
| [O]C(=O)C1CCCC(S)N1 | O=C([O-])C1CCCC(S)N1 | 86.7 |
| Cc1cc(C(F)(F)F)cc(N(COc2nnon2)B([O])O)n1 | Cc1cc(C(F)(F)F)cc(N(COc2nnon2)B([O-])O)n1 | 88.1 |